Enthalpies of isomers of C6H8N2O2 (calculated, gas phase, 298.15 K, machine-learned potential, ±1.9 kJ/mol)

| isomer | relative enthalpy (kJ/mol) |
| --- | --- |
| C/N=C(\C#N)CC(=O)OC | 113 |
| CC(=O)C[C@H](C#N)C(N)=O | 0 |
| CC(=O)NC[C@H](C#N)C=O | 52 |
| C#CCC/C(=N/C)[N+](=O)[O-] | 525 |
| C/N=C(\C#N)COC(C)=O | 105 |
| C#CC/C(C[N+](=O)[O-])=N\C | 526 |
| C/N=C(\C#N)CCC(=O)O | 56 |
| C/N=C(/CC#N)C(=O)OC | 124 |